**Conformers, calculated (gas phase, atoms numbered as in the SMILES, hydrogens last, machine-learned potential, ±0.1 kcal/mol)**

CC(C)(C)CCCC(=O)O

conformer: shape | energy above the lowest (kcal/mol)
1: C1-C2-C5-C6 179°; C2-C5-C6-C7 179°; C5-C6-C7-C8 -71°; C6-C7-C8-O9 -14°; C7-C8-O10-H26 178° | 0.00
2: C1-C2-C5-C6 61°; C2-C5-C6-C7 180°; C5-C6-C7-C8 180°; C6-C7-C8-O9 -1°; C7-C8-O10-H26 180° | 0.15
3: C1-C2-C5-C6 -179°; C2-C5-C6-C7 -179°; C5-C6-C7-C8 61°; C6-C7-C8-O9 -124°; C7-C8-O10-H26 180° | 0.67
4: C1-C2-C5-C6 -61°; C2-C5-C6-C7 180°; C5-C6-C7-C8 -178°; C6-C7-C8-O9 95°; C7-C8-O10-H26 177° | 0.87
5: C1-C2-C5-C6 -174°; C2-C5-C6-C7 96°; C5-C6-C7-C8 70°; C6-C7-C8-O9 11°; C7-C8-O10-H26 -178° | 2.04

CC(C)(C)CCCC(C)(C)C

1: C1-C2-C5-C6 180°; C2-C5-C6-C7 -180°; C5-C6-C7-C8 180°; C6-C7-C8-C9 61° | 0.00
2: C1-C2-C5-C6 -177°; C2-C5-C6-C7 -176°; C5-C6-C7-C8 98°; C6-C7-C8-C9 -175° | 1.94
3: C1-C2-C5-C6 67°; C2-C5-C6-C7 96°; C5-C6-C7-C8 -178°; C6-C7-C8-C9 -180° | 2.00
4: C1-C2-C5-C6 -66°; C2-C5-C6-C7 -95°; C5-C6-C7-C8 -94°; C6-C7-C8-C9 56° | 3.71